**Computed bond dissociation enthalpy by substituent (isolated molecules, 298.15 K, ±0.5 kcal/mol)**

substituent	molecule	product	bond dissociation enthalpy (kcal/mol)
chloro	ClCCC1CCC1	Cl[CH]CC1CCC1 + [H]	97.6
chloromethyl	ClCCCC1CCC1	ClC[CH]CC1CCC1 + [H]	98.1
methyl	CCCC1CCC1	C[CH]CC1CCC1 + [H]	98.7
fluoromethyl	FCCCC1CCC1	FC[CH]CC1CCC1 + [H]	100.0
H	CCC1CCC1	[CH2]CC1CCC1 + [H]	101.4

substituent	molecule	product	bond dissociation enthalpy (kcal/mol)
carbamoyl	CS(=O)(=O)CC(=O)Nc1cccc(C(N)=O)c1	CS(=O)(=O)CC(=O)[N]c1cccc(C(N)=O)c1 + [H]	95.5
acetyl	CC(=O)c1cccc(NC(=O)CS(C)(=O)=O)c1	CC(=O)c1cccc([N]C(=O)CS(C)(=O)=O)c1 + [H]	97.3
mercapto	CS(=O)(=O)CC(=O)Nc1cccc(S)c1	CS(=O)(=O)CC(=O)[N]c1cccc(S)c1 + [H]	97.8
methyl	Cc1cccc(NC(=O)CS(C)(=O)=O)c1	Cc1cccc([N]C(=O)CS(C)(=O)=O)c1 + [H]	98.3
methylsulfonyl	CS(=O)(=O)CC(=O)Nc1cccc(S(C)(=O)=O)c1	CS(=O)(=O)CC(=O)[N]c1cccc(S(C)(=O)=O)c1 + [H]	99.5

substituent	molecule	product	bond dissociation enthalpy (kcal/mol)
methoxycarbonyl	COC(=O)CC(=S)S	[CH2]C(=O)OC + S=[C]S	74.6
nitro	O=[N+]([O-])CC(=S)S	[CH2][N+](=O)[O-] + S=[C]S	75.5
chloro	S=C(S)CCl	S=[C]S + [CH2]Cl	76.4
difluoromethyl	FC(F)CC(=S)S	[CH2]C(F)F + S=[C]S	81.1
benzyl	S=C(S)CCc1ccccc1	S=[C]S + [CH2]Cc1ccccc1	82.0